Conformers of COc1ccc(CC(=C=O)OC(C)=O)cc1 (computed, gas phase, atoms numbered as in the SMILES, hydrogens last, ±0.4 kJ/mol)

conformer: shape, energy above the lowest (kJ/mol)
1: C1-O2-C3-C4 0°; C5-C6-C7-C8 -118°; C6-C7-C8-C9 -115°; C7-C8-O11-C12 -176°; C8-O11-C12-C13 -179°, 0.00
2: C1-O2-C3-C4 179°; C5-C6-C7-C8 -92°; C6-C7-C8-C9 0°; C7-C8-O11-C12 77°; C8-O11-C12-C13 -176°, 9.78
3: C1-O2-C3-C4 -180°; C5-C6-C7-C8 -72°; C6-C7-C8-C9 133°; C7-C8-O11-C12 -62°; C8-O11-C12-C13 172°, 10.61
4: C1-O2-C3-C4 0°; C5-C6-C7-C8 -74°; C6-C7-C8-C9 133°; C7-C8-O11-C12 -63°; C8-O11-C12-C13 172°, 11.09